Effects of one substituent (calculated, isolated molecules, 298.15 K, from a machine-learned potential, ±1.9 kJ/mol)

**Bond dissociation enthalpy**

substituent: molecule, product, bond dissociation enthalpy (kJ/mol)
phenoxy: O=C(O)CC(=S)COc1ccccc1, O=C(O)CC(=S)[CH]Oc1ccccc1 + [H], 313.6
cyclobutyl: O=C(O)CC(=S)CC1CCC1, O=C(O)CC(=S)[CH]C1CCC1 + [H], 335.1
methyl: CCC(=S)CC(=O)O, C[CH]C(=S)CC(=O)O + [H], 335.7
bromo: O=C(O)CC(=S)CBr, O=C(O)CC(=S)[CH]Br + [H], 337.8
acetyl: CC(=O)CC(=S)CC(=O)O, CC(=O)[CH]C(=S)CC(=O)O + [H], 340.7

**Deprotonation enthalpy**

substituent: molecule, product, deprotonation enthalpy (kJ/mol)
trifluoromethyl: O=CCC#CCC(F)(F)F, O=C[CH-]C#CCC(F)(F)F, 1428.6
acetyl: CC(=O)CC#CCC=O, CC(=O)CC#C[CH-]C=O, 1430.0
hydroxymethyl: O=CCC#CCCO, O=C[CH-]C#CCCO, 1431.1
phenyl: O=CCC#CCc1ccccc1, O=C[CH-]C#CCc1ccccc1, 1462.0
methyl: CCC#CCC=O, CCC#C[CH-]C=O, 1462.9

**Proton affinity**

substituent: molecule, product, proton affinity (kJ/mol)
silyl: CC(C[SiH3])CC=O, CC(C[SiH3])CC=[OH+], 804.9
nitro: CC(CC=O)C[N+](=O)[O-], CC(CC=[OH+])C[N+](=O)[O-], 820.2
isopropenyl: C=C(C)CC(C)CC=O, C=C(C)CC(C)CC=[OH+], 829.2
mercapto: CC(CS)CC=O, CC(CS)CC=[OH+], 837.8
hydroxymethyl: CC(CC=O)CCO, CC(CC=[OH+])CCO, 871.4